Bond dissociation enthalpy by substituent, computed (gas phase, 298.15 K, from a machine-learned potential, ±0.5 kcal/mol):

substituent,molecule,product,bond dissociation enthalpy (kcal/mol)
dimethylphosphoryl,CP(C)(=O)CCCCCl,CP(C)(=O)CCC[CH]Cl + [H],97.3
benzyl,ClCCCCCc1ccccc1,Cl[CH]CCCCc1ccccc1 + [H],97.4
cyclopropyl,ClCCCCC1CC1,Cl[CH]CCCC1CC1 + [H],97.4
methoxycarbonyl,COC(=O)CCCCCl,COC(=O)CCC[CH]Cl + [H],97.4
fluoro,FCCCCCl,FCCC[CH]Cl + [H],97.5
isopropyl,CC(C)CCCCCl,CC(C)CCC[CH]Cl + [H],97.5
ethyl,CCCCCCCl,CCCCC[CH]Cl + [H],97.5
acetamido,CC(=O)NCCCCCl,CC(=O)NCCC[CH]Cl + [H],97.6